## Computed vibrations (isolated molecules, harmonic)

### C[S@](=O)[C@H](O)C(=O)CCCl, C5H9ClO3S

Frequencies (harmonic, cm-1): 45, 63, 86, 103, 155, 201, 206, 251, 265, 296, 342, 356, 386, 510, 543, 569, 604, 684, 704, 771, 856, 908, 942, 958, 986, 1062, 1094, 1115, 1158, 1185, 1237, 1254, 1306, 1331, 1345, 1374, 1438, 1449, 1460, 1468, 1510, 1760, 3042, 3048, 3058, 3110, 3124, 3155, 3171, 3175, 3646
Zero-point energy: 376 kJ/mol
Entropy at 298.15 K (vibrations below 60 cm^-1 counted as 60): 449.5 J/(mol K)
Rotational constants (GHz): 1.362, 0.658, 0.582

### C[C@H]1CN[C@]2(/C=N\O)CCNC[C@@H]12, C9H17N3O

Frequencies (harmonic, cm-1): 74, 109, 154, 172, 186, 218, 247, 261, 297, 356, 380, 392, 408, 424, 452, 491, 544, 562, 635, 651, 692, 788, 812, 823, 882, 894, 896, 902, 925, 947, 963, 985, 1002, 1027, 1054, 1086, 1123, 1140, 1153, 1162, 1181, 1182, 1199, 1217, 1251, 1264, 1289, 1307, 1318, 1331, 1348, 1355, 1370, 1379, 1384, 1399, 1418, 1429, 1450, 1485, 1493, 1504, 1509, 1513, 1522, 1527, 1692, 2946, 2959, 2979, 3034, 3047, 3057, 3061, 3071, 3086, 3089, 3104, 3115, 3116, 3177, 3540, 3561, 3844
Zero-point energy: 702 kJ/mol
Entropy at 298.15 K (vibrations below 60 cm^-1 counted as 60): 440.3 J/(mol K)
Rotational constants (GHz): 0.944, 0.888, 0.593

### C[C@H]1CN[C@@]2(/C=N/O)CCNC[C@@H]12, C9H17N3O

Frequencies (harmonic, cm-1): 60, 65, 127, 160, 176, 221, 244, 280, 318, 326, 363, 375, 393, 405, 444, 466, 501, 541, 601, 660, 716, 746, 811, 822, 850, 907, 916, 934, 940, 963, 975, 982, 1016, 1026, 1067, 1083, 1110, 1123, 1135, 1149, 1168, 1187, 1198, 1236, 1268, 1287, 1294, 1308, 1322, 1330, 1347, 1361, 1371, 1386, 1390, 1418, 1432, 1438, 1475, 1484, 1487, 1492, 1503, 1511, 1517, 1520, 1699, 2941, 2967, 3031, 3037, 3045, 3052, 3062, 3070, 3086, 3103, 3104, 3109, 3109, 3134, 3489, 3535, 3844
Zero-point energy: 701 kJ/mol
Entropy at 298.15 K (vibrations below 60 cm^-1 counted as 60): 451.0 J/(mol K)
Rotational constants (GHz): 1.169, 0.661, 0.556

### NS(=O)(=O)Cc1ccn[nH]1, C4H7N3O2S

Frequencies (harmonic, cm-1): 57, 68, 129, 190, 253, 288, 328, 344, 418, 490, 529, 584, 597, 653, 704, 749, 772, 804, 890, 897, 933, 938, 1040, 1057, 1083, 1130, 1159, 1189, 1240, 1290, 1317, 1375, 1409, 1446, 1464, 1501, 1590, 1613, 3066, 3147, 3256, 3273, 3548, 3647, 3665
Zero-point energy: 336 kJ/mol
Entropy at 298.15 K (vibrations below 60 cm^-1 counted as 60): 401.5 J/(mol K)
Rotational constants (GHz): 2.999, 0.740, 0.699